Computed heats of reaction (gas phase, 298.15 K, ±0.7 kcal/mol):

{"reaction": "CN=CCc1ccco1 + O[N+](=O)[O-] ⇌ CN=CCc1ccc([N+](=O)[O-])o1 + O", "type": "nitration of the aromatic ring with nitric acid", "reaction_enthalpy_kcal_per_mol": -26.1}